Calculated acidities (gas phase, 298.15 K, from a machine-learned potential, ±2 kJ/mol)

Nc1ccc(C2CC2)s1

{"ion_formed": "[NH-]c1ccc(C2CC2)s1", "atom": "N", "deprotonation_enthalpy_kj_per_mol": 1508}

Nc1ccc(C=O)s1

{"ion_formed": "[NH-]c1ccc(C=O)s1", "atom": "N", "deprotonation_enthalpy_kj_per_mol": 1424}

Nc1ccc(CO)s1

{"ion_formed": "[NH-]c1ccc(CO)s1", "atom": "N", "deprotonation_enthalpy_kj_per_mol": 1485}
{"ion_formed": "Nc1ccc(C[O-])s1", "atom": "O", "deprotonation_enthalpy_kj_per_mol": 1543}

Nc1ccc(S)s1

{"ion_formed": "Nc1ccc([S-])s1", "atom": "S", "deprotonation_enthalpy_kj_per_mol": 1418}
{"ion_formed": "[NH-]c1ccc(S)s1", "atom": "N", "deprotonation_enthalpy_kj_per_mol": 1477}

O=C(O)c1ccc(Br)s1

{"ion_formed": "O=C([O-])c1ccc(Br)s1", "atom": "O", "deprotonation_enthalpy_kj_per_mol": 1391}

O=C(O)c1ccc(CO)s1

{"ion_formed": "O=C([O-])c1ccc(CO)s1", "atom": "O", "deprotonation_enthalpy_kj_per_mol": 1400}
{"ion_formed": "O=C(O)c1ccc(C[O-])s1", "atom": "O", "deprotonation_enthalpy_kj_per_mol": 1509}

O=C(O)c1ccc(Cl)s1

{"ion_formed": "O=C([O-])c1ccc(Cl)s1", "atom": "O", "deprotonation_enthalpy_kj_per_mol": 1392}

O=C(O)c1ccc(O)s1

{"ion_formed": "O=C(O)c1ccc([O-])s1", "atom": "O", "deprotonation_enthalpy_kj_per_mol": 1350}
{"ion_formed": "O=C([O-])c1ccc(O)s1", "atom": "O", "deprotonation_enthalpy_kj_per_mol": 1412}

O=C(O)c1ccc([N+](=O)[O-])s1

{"ion_formed": "O=C([O-])c1ccc([N+](=O)[O-])s1", "atom": "O", "deprotonation_enthalpy_kj_per_mol": 1357}